**Calculated enthalpies of isomers of C5H10BrNSi (gas phase, 298.15 K, machine-learned potential, ±0.008 eV)**

| isomer | relative enthalpy (eV) |
| --- | --- |
| C=C[C@H](Br)N/C=C\[SiH3] | 0.036 |
| C=C[C@H](Br)N/C=C/[SiH3] | 0.000 |